## Proton affinities (calculated, gas phase, 298.15 K, ±0.5 kcal/mol)

### C=CC=CC=CCC(=O)O

ion formed	atom	proton affinity (kcal/mol)
C=CC=CC=CCC(O)=[OH+]	O	198.3

### C=CC=CC=CCN

ion formed	atom	proton affinity (kcal/mol)
C=CC=CC=CC[NH3+]	N	221.0

### C=CC=CC=CN(C)C

ion formed	atom	proton affinity (kcal/mol)
C=CC=CC=C[NH+](C)C	N	222.0

### C=CC=CC=CP(C)C

ion formed	atom	proton affinity (kcal/mol)
C=CC=CC=C[PH+](C)C	P	232.2

### C=CC=CC=CS(C)=O

ion formed	atom	proton affinity (kcal/mol)
C=CC=CC=CS(C)=[OH+]	O	219.3